Computed reaction enthalpies from bond strengths (isolated molecules, 298.15 K, bond dissociation enthalpies in kJ/mol, machine-learned potential, ±3 kJ/mol)

C#Cc1cc2ccc(C(=O)O)cc2o1 + bromine, BrBr -> O=C(O)c1ccc2cc(Br)oc2c1 + bromoacetylene, C#CBr; broken C-C in C#Cc1cc2ccc(C(=O)O)cc2o1 611.0, Br-Br in bromine, BrBr 192.5; formed C-Br in O=C(O)c1ccc2cc(Br)oc2c1 359.5, C-Br in bromoacetylene, C#CBr 398.6; ΔH 803.5 - 758.1 = 45.4 kJ/mol